Distorted molecules, computed positions (Å), relaxed positions (Å), forces (eV/Å, ±0.009) and work on the way back, half of force times distance (eV). Atoms in the order of the SMILES, hydrogens last

# C=C[C@H](O/C=C/C=O)N(C)C

24
positions, relaxed positions, forces, work
C 1.97 -1.44 -1.14 1.95 -1.39 -1.13 -0.41 4.42 3.84 0.13
C 1.62 -0.48 -0.20 1.58 -0.47 -0.24 -1.27 -1.69 -1.99 0.06
C 0.14 -0.38 0.26 0.18 -0.39 0.28 2.80 0.80 3.07 0.08
O -0.32 0.98 0.20 -0.26 1.01 0.19 0.04 1.11 -0.28 0.02
C -0.73 1.51 -0.97 -0.70 1.46 -0.99 1.89 -7.06 -1.68 0.22
C -0.80 0.85 -2.19 -0.74 0.82 -2.18 1.66 -1.50 2.60 0.09
C -1.29 1.58 -3.28 -1.30 1.54 -3.31 -1.77 -1.57 -5.51 0.12
O -1.44 1.09 -4.49 -1.40 1.09 -4.43 0.81 1.87 4.45 0.15
N 0.03 -0.80 1.71 0.04 -0.82 1.63 -1.67 -1.65 -5.93 0.25
C -1.36 -0.86 2.05 -1.35 -0.84 2.06 -0.17 -1.18 1.85 0.00
C 0.84 -0.14 2.57 0.88 -0.13 2.59 3.81 1.34 3.18 0.11
H 2.91 -1.40 -1.53 2.97 -1.43 -1.50 2.53 -0.10 -0.85 0.06
H 1.35 -2.14 -1.51 1.26 -2.12 -1.51 -2.22 -2.00 -0.92 0.08
H 2.28 0.30 0.18 2.28 0.27 0.12 -0.04 -0.41 -0.37 0.02
H -0.52 -0.89 -0.34 -0.50 -0.98 -0.33 -1.17 -1.77 -1.04 0.06
H -1.04 2.42 -0.90 -1.06 2.47 -0.91 -1.79 5.55 0.68 0.15
H -0.38 -0.24 -2.27 -0.37 -0.18 -2.35 -0.96 2.30 -0.26 0.07
H -1.71 2.59 -3.11 -1.64 2.57 -3.09 0.45 -0.22 0.12 0.02
H -2.00 -1.41 1.34 -1.95 -1.38 1.32 0.62 -0.13 0.10 0.01
H -1.37 -1.37 3.04 -1.42 -1.38 3.01 -0.52 0.29 -0.78 0.02
H -1.83 0.10 2.17 -1.77 0.16 2.20 -0.24 1.03 0.15 0.03
H 2.00 -0.16 2.29 1.93 -0.22 2.31 -2.56 -0.34 0.44 0.10
H 0.59 0.93 2.66 0.63 0.93 2.69 -0.02 0.07 0.31 0.00
H 0.75 -0.64 3.59 0.76 -0.61 3.56 0.23 0.86 -1.17 0.03

Sum of the work: 1.90 eV. Energy above the relaxed shape: 1.95 eV

# OCCC1=CCC[C@H]1CCl

23
positions, relaxed positions, forces, work
O -2.55 0.55 0.93 -2.53 0.72 0.92 -1.31 9.99 -1.12 0.84
C -2.28 -0.66 1.19 -2.31 -0.67 1.02 1.18 -3.59 -8.19 0.70
C -0.85 -0.83 1.28 -0.85 -1.01 1.32 -3.63 -7.32 10.24 0.86
C -0.12 -0.55 0.26 0.09 -0.66 0.20 10.92 2.25 -11.72 1.37
C 0.15 -1.08 -1.09 0.11 -1.19 -1.02 -8.04 -3.77 7.00 0.61
C 1.09 -0.62 -1.98 1.17 -0.59 -1.90 6.04 -0.79 2.53 0.33
C 2.05 0.11 -0.96 2.01 0.25 -0.93 -5.22 6.16 0.06 0.54
C 1.15 0.53 0.44 1.14 0.43 0.34 -5.15 -6.47 -11.81 0.94
C 0.61 1.72 0.63 0.55 1.82 0.49 0.09 6.65 -3.96 0.61
Cl -0.46 2.34 -0.88 -0.37 2.33 -0.97 0.82 -0.32 0.71 0.01
H -2.08 1.01 0.11 -2.13 1.04 0.10 -1.20 -1.92 2.46 -0.01
H -2.85 -1.16 1.81 -2.94 -1.02 1.83 -2.80 -1.66 4.09 0.05
H -2.68 -1.07 0.14 -2.62 -1.18 0.10 1.13 -1.45 1.66 0.08
H -0.58 -0.43 2.31 -0.56 -0.50 2.24 0.30 0.04 -1.34 0.05
H -0.76 -2.16 1.60 -0.79 -2.08 1.52 -0.06 3.23 -0.86 0.16
H -0.62 -1.98 -1.32 -0.56 -1.97 -1.35 1.75 1.95 -0.05 0.06
H 1.80 -1.42 -2.33 1.77 -1.35 -2.41 -1.31 0.58 -0.75 0.07
H 0.69 0.06 -2.60 0.71 0.02 -2.68 -0.86 1.95 -2.89 0.07
H 2.91 -0.29 -0.70 2.91 -0.29 -0.66 3.85 -2.93 1.38 0.03
H 2.36 1.11 -1.33 2.31 1.21 -1.35 -0.23 -0.54 -0.21 -0.02
H 1.65 0.28 1.14 1.73 0.27 1.25 6.38 -3.36 9.11 0.77
H -0.09 1.88 1.30 -0.16 1.87 1.32 -3.18 0.10 3.67 0.15
H 1.35 2.48 0.72 1.33 2.56 0.63 0.53 1.22 0.00 0.04

Sum of the work: 8.32 eV. Energy above the relaxed shape: 8.23 eV